Calculated tautomers (gas phase, 298.15 K, machine-learned potential, ±0.4 kcal/mol)

| tautomer A | tautomer B | ΔH (A to B) (kcal/mol) | ΔG (A to B) (kcal/mol) |
| --- | --- | --- | --- |
| O=C(CC1CC1)OCF | OC(=CC1CC1)OCF | 23.6 | 24.2 |
| O=C(CCO)OCBr | OCC=C(O)OCBr | 24.2 | 24.1 |
| O=C(CCl)OCCO | OCCOC(O)=CCl | 24.2 | 24.9 |